## Isomers (computed, gas phase, 298.15 K, ±1 kJ/mol)

### C11H14F3NSi

isomer	relative enthalpy (kJ/mol)
CN(/C=C\[SiH3])Cc1ccc(C(F)(F)F)cc1	16.2
CN(/C=C/[SiH3])Cc1ccc(C(F)(F)F)cc1	0.0

### C9H15NO

isomer	relative enthalpy (kJ/mol)
CC/C=C(/NC(C)=O)C1CC1	2.7
CC/C=C(\NC(C)=O)C1CC1	0.0

### C9H15F3N6O2S

isomer	relative enthalpy (kJ/mol)
C[C@@H](CN(C(F)F)S(=O)(=O)[C@@]1(F)CCNC1)n1cnnn1	8.4
C[C@@H](CN(C(F)F)S(=O)(=O)[C@]1(F)CCNC1)n1cnnn1	0.0

### C8H11BO4

isomer	relative enthalpy (kJ/mol)
COC(=O)/C=C/C=C\C=C/B(O)O	13.6
COC(=O)/C=C/C=C\C=C\B(O)O	7.5
COC(=O)/C=C/C=C/C=C\B(O)O	5.6
COC(=O)/C=C/C=C/C=C/B(O)O	0.0